## Geometry, calculated (gas phase, Å, at the energy minimum)

### C1C[C@@H]2[C@@H]3CC[C@H]3SC[C@@H]2S1, C9H14S2

25
C1C[C@@H]2[C@@H]3CC[C@H]3SC[C@@H]2S1 C9H14S2
H -1.4812 -1.2392 0.6412
H 3.4333 1.1763 0.4323
H -0.8018 2.6388 1.6912
H 0.0096 2.3340 0.1668
S -2.2185 1.4521 0.1950
C -2.1232 -0.8644 -1.7053
H -3.0247 -1.2351 -1.2196
C 0.1524 0.7105 1.5939
H -0.4125 0.3584 2.4567
C -1.4437 0.2317 -0.8675
H 3.2809 -0.3528 1.3087
H 0.8216 -1.2995 1.3188
H -2.3250 -0.6490 -2.7508
H 2.1176 -0.8599 -0.7353
C 0.4986 -0.4789 0.6703
C -0.6077 1.8752 0.9400
H 1.4324 0.7609 -0.8357
C 1.7063 -0.0393 -0.1466
C -0.8975 -1.7572 -1.3466
H -0.0834 -1.6005 -2.0541
C 2.7270 0.4720 0.8641
H -0.7235 0.7513 -1.5047
H -1.0633 -2.8225 -1.2076
C -0.7482 -0.8764 -0.0852
S 1.7746 1.3139 2.1799

Rotational constants (GHz): 1.467, 0.678, 0.509

### C1C[C@@H]2[C@@H]3CC[C@H]3SC[C@H]2S1, C9H14S2

25
C1C[C@@H]2[C@@H]3CC[C@H]3SC[C@H]2S1 C9H14S2
C -0.2935 0.6457 1.3423
H 1.7047 0.2502 -0.8701
H -1.8480 0.9444 -1.6563
C 0.7515 -0.2583 -0.7058
C 1.0802 0.6884 1.9903
H -2.2697 2.8278 -0.2514
H 1.0102 0.8002 3.0700
H 1.6616 1.5193 1.5910
C -0.2431 0.7689 -0.1837
H -3.4090 1.6714 0.4475
H 0.1419 1.7699 -0.4049
H -0.3571 -1.7685 -1.8582
S 1.9790 -0.9049 1.7157
C 0.6350 -1.3190 -1.8244
H 0.9467 -1.0399 -2.8277
C 1.6081 -2.1822 -0.9679
H -2.1534 -0.2120 -0.3578
H 2.6429 -1.9140 -1.1735
H 0.1331 -1.8983 0.5507
H 1.4914 -3.2621 -0.9749
C -2.3590 1.8644 0.2462
C 1.0605 -1.4096 0.2476
H -0.7656 -0.3013 1.6074
C -1.7057 0.7561 -0.5924
S -1.4430 1.9633 1.8403

Rotational constants (GHz): 1.416, 0.681, 0.487